# Bonds broken and formed (calculated, isolated molecules, 298.15 K, bond dissociation enthalpies in kJ/mol, ±2 kJ/mol)

CC(=O)NCC=CBr + hydrogen bromide (Br) -> CC(=O)Br + NCC=CBr; broken C-N in CC(=O)NCC=CBr 402, Br-H in hydrogen bromide (Br) 365; formed C-Br in CC(=O)Br 290, N-H in NCC=CBr 418; ΔH 767 - 708 = 59 kJ/mol